# Vibrations (calculated, gas phase, harmonic)

## C[C@H](O[C@@H]1CCCCCS1)S(C)(=O)=O, C9H18O3S2

Vibrational wavenumbers, cm⁻¹: 22, 51, 63, 106, 114, 165, 188, 197, 207, 218, 236, 242, 278, 315, 320, 331, 385, 408, 441, 474, 489, 502, 536, 593, 671, 695, 714, 747, 793, 809, 876, 894, 913, 960, 971, 974, 983, 1002, 1038, 1056, 1098, 1104, 1133, 1140, 1150, 1175, 1189, 1206, 1244, 1269, 1306, 1307, 1324, 1338, 1349, 1350, 1362, 1372, 1383, 1386, 1401, 1404, 1411, 1458, 1467, 1471, 1475, 1490, 1498, 1502, 1503, 1504, 3019, 3026, 3029, 3034, 3037, 3039, 3051, 3065, 3070, 3074, 3078, 3084, 3087, 3127, 3127, 3150, 3170, 3182
Zero-point energy: 7.389 eV
Entropy at 298.15 K (vibrations below 60 cm^-1 counted as 60): 518.5 J/(mol K)
Rotational constants (GHz): 0.957, 0.352, 0.338

## C[C@H](O[C@@H]1CCCNC1)OC(F)(F)F, C8H14F3NO2

Vibrational wavenumbers, cm⁻¹: 19, 42, 47, 94, 123, 172, 192, 233, 240, 276, 342, 358, 384, 417, 449, 465, 472, 506, 527, 603, 615, 635, 701, 781, 828, 838, 886, 894, 928, 956, 978, 991, 1023, 1064, 1074, 1113, 1137, 1154, 1166, 1177, 1183, 1191, 1205, 1237, 1272, 1299, 1306, 1325, 1340, 1348, 1379, 1386, 1397, 1404, 1428, 1438, 1444, 1485, 1491, 1494, 1496, 1500, 1508, 1517, 2938, 2951, 3028, 3045, 3060, 3064, 3066, 3085, 3090, 3098, 3103, 3152, 3158, 3547
Zero-point energy: 6.283 eV
Entropy at 298.15 K (vibrations below 60 cm^-1 counted as 60): 483.4 J/(mol K)
Rotational constants (GHz): 1.198, 0.374, 0.340

## C[C@H](O[C@H]1CCCO[C@H]2CCCC[C@H]21)S(N)(=O)=O, C12H23NO4S

Vibrational wavenumbers, cm⁻¹: 32, 39, 49, 77, 112, 123, 152, 172, 186, 214, 226, 238, 250, 273, 282, 303, 321, 331, 361, 374, 402, 407, 454, 473, 488, 515, 549, 574, 603, 650, 654, 664, 730, 778, 808, 839, 864, 876, 886, 903, 922, 927, 945, 969, 976, 1015, 1038, 1042, 1056, 1075, 1086, 1092, 1099, 1105, 1141, 1146, 1155, 1167, 1182, 1189, 1201, 1203, 1236, 1266, 1274, 1287, 1295, 1310, 1325, 1339, 1344, 1352, 1360, 1371, 1382, 1388, 1390, 1393, 1404, 1408, 1410, 1416, 1421, 1436, 1482, 1490, 1492, 1494, 1498, 1500, 1501, 1508, 1516, 1587, 2980, 2992, 2995, 3008, 3009, 3031, 3035, 3044, 3052, 3052, 3054, 3056, 3074, 3077, 3085, 3094, 3098, 3102, 3108, 3140, 3150, 3532, 3646
Zero-point energy: 9.749 eV
Entropy at 298.15 K (vibrations below 60 cm^-1 counted as 60): 564.9 J/(mol K)
Rotational constants (GHz): 0.698, 0.227, 0.192

## C[C@H](O[C@H]1CCCO[C@H]2CCCC[C@@H]21)S(N)(=O)=O, C12H23NO4S

Vibrational wavenumbers, cm⁻¹: 36, 49, 51, 82, 106, 133, 143, 186, 204, 215, 225, 236, 262, 285, 293, 310, 333, 364, 371, 381, 415, 438, 446, 472, 477, 498, 525, 532, 552, 583, 608, 632, 735, 791, 815, 857, 861, 873, 888, 912, 919, 938, 964, 981, 1000, 1010, 1035, 1064, 1068, 1079, 1084, 1093, 1118, 1130, 1137, 1145, 1154, 1164, 1179, 1184, 1198, 1225, 1236, 1264, 1274, 1284, 1302, 1310, 1319, 1326, 1340, 1350, 1359, 1373, 1379, 1386, 1387, 1394, 1399, 1404, 1408, 1410, 1418, 1427, 1485, 1489, 1492, 1494, 1497, 1501, 1504, 1509, 1516, 1594, 2973, 2997, 3000, 3018, 3019, 3026, 3032, 3035, 3040, 3042, 3052, 3054, 3078, 3078, 3081, 3084, 3091, 3099, 3108, 3131, 3155, 3529, 3646
Zero-point energy: 9.748 eV
Entropy at 298.15 K (vibrations below 60 cm^-1 counted as 60): 562.7 J/(mol K)
Rotational constants (GHz): 0.661, 0.238, 0.192

## C[C@H](O[C@@H]1CCCO[C@H]2CCCC[C@H]12)S(N)(=O)=O, C12H23NO4S

Vibrational wavenumbers, cm⁻¹: 38, 48, 52, 72, 103, 130, 146, 179, 194, 216, 219, 230, 250, 276, 298, 315, 338, 349, 354, 388, 400, 432, 458, 460, 482, 492, 533, 544, 565, 593, 619, 700, 717, 784, 819, 837, 866, 868, 898, 901, 917, 941, 948, 985, 988, 1006, 1028, 1055, 1057, 1068, 1082, 1084, 1102, 1127, 1141, 1154, 1155, 1161, 1170, 1184, 1192, 1222, 1257, 1263, 1272, 1281, 1305, 1311, 1324, 1335, 1346, 1351, 1363, 1373, 1376, 1380, 1387, 1393, 1398, 1405, 1408, 1415, 1420, 1431, 1484, 1491, 1493, 1494, 1502, 1502, 1504, 1515, 1516, 1584, 2993, 2995, 3014, 3018, 3024, 3030, 3032, 3033, 3039, 3050, 3056, 3057, 3073, 3077, 3078, 3082, 3084, 3088, 3101, 3139, 3155, 3542, 3659
Zero-point energy: 9.747 eV
Entropy at 298.15 K (vibrations below 60 cm^-1 counted as 60): 564.9 J/(mol K)
Rotational constants (GHz): 0.610, 0.271, 0.212

## C[C@H](O[C@H]1CCCS1)S(C)(=O)=O, C7H14O3S2

Vibrational wavenumbers, cm⁻¹: 36, 51, 67, 103, 142, 170, 183, 210, 230, 247, 299, 334, 343, 392, 449, 458, 492, 506, 540, 604, 675, 696, 742, 804, 846, 886, 905, 920, 968, 970, 985, 1012, 1054, 1057, 1070, 1133, 1147, 1165, 1177, 1199, 1242, 1272, 1295, 1313, 1339, 1346, 1346, 1365, 1368, 1387, 1414, 1458, 1467, 1479, 1490, 1496, 1506, 1507, 3033, 3055, 3060, 3064, 3066, 3071, 3110, 3116, 3121, 3135, 3137, 3153, 3172, 3183
Zero-point energy: 5.817 eV
Entropy at 298.15 K (vibrations below 60 cm^-1 counted as 60): 480.7 J/(mol K)
Rotational constants (GHz): 1.511, 0.414, 0.406